Calculated isomers of C15H16N4O2S2 (isolated molecules, 298.15 K, from a machine-learned potential, ±1 kcal/mol)

isomer	relative enthalpy (kcal/mol)
OCc1nc(OCc2cc(C#C[C@@H]3CCCCS3)cnn2)ns1	61.4
CC(C)(C)c1cnc2cc(NS(=O)(=O)c3cnsc3)ccc2n1	0.0